# Calculated proton affinities of CCc1nc(OC(C)=O)c[nH]1 (gas phase, 298.15 K, ±2 kJ/mol)

| ion formed | atom | proton affinity (kJ/mol) |
| --- | --- | --- |
| CCc1[nH]cc(OC(C)=O)[nH+]1 | N | 967 |